## Calculated proton affinities of CS(=O)(=O)COCCc1ccccc1 (gas phase, 298.15 K, from a machine-learned potential, ±0.6 kcal/mol)

ion formed,atom,proton affinity (kcal/mol)
CS(=O)(=[OH+])COCCc1ccccc1,O,200.6
CS(=O)(=O)C[OH+]CCc1ccccc1,O,192.9